**Calculated conformers of N#Cc1ccc(B(O)O)s1 (isolated molecules, atoms numbered as in the SMILES, hydrogens last, from a machine-learned potential, ±0.004 eV)**

conformer: shape | ΔE (eV)
1: C5-C6-B7-O8 -1°; C6-B7-O8-H13 0°; C6-B7-O9-H14 -180° | 0.000
2: C5-C6-B7-O8 -1°; C6-B7-O8-H13 180°; C6-B7-O9-H14 -1° | 0.006
3: C5-C6-B7-O8 1°; C6-B7-O8-H13 180°; C6-B7-O9-H14 -180° | 0.070